## Calculated enthalpies of homolysis (gas phase, 298.15 K, ±0.6 kcal/mol)

### CC(=O)Nc1cnc(C(F)(F)F)nc1

{"bond": "C-F", "radicals_formed": "CC(=O)Nc1cnc([C](F)F)nc1 + [F]", "enthalpy_of_homolysis_kcal_per_mol": 117.7}
{"bond": "C-N", "radicals_formed": "CC([NH])=O + FC(F)(F)c1nc[c]cn1", "enthalpy_of_homolysis_kcal_per_mol": 111.1}
{"bond": "C-H", "radicals_formed": "CC(=O)Nc1[c]nc(C(F)(F)F)nc1 + [H]", "enthalpy_of_homolysis_kcal_per_mol": 106.2}
{"bond": "C-C", "radicals_formed": "CC(=O)Nc1cn[c]nc1 + F[C](F)F", "enthalpy_of_homolysis_kcal_per_mol": 104.6}
{"bond": "N-H", "radicals_formed": "CC(=O)[N]c1cnc(C(F)(F)F)nc1 + [H]", "enthalpy_of_homolysis_kcal_per_mol": 99.4}
{"bond": "C-H", "radicals_formed": "[CH2]C(=O)Nc1cnc(C(F)(F)F)nc1 + [H]", "enthalpy_of_homolysis_kcal_per_mol": 98.1}
{"bond": "C-C", "radicals_formed": "[CH3] + O=[C]Nc1cnc(C(F)(F)F)nc1", "enthalpy_of_homolysis_kcal_per_mol": 89.8}
{"bond": "C-N", "radicals_formed": "C[C]=O + [NH]c1cnc(C(F)(F)F)nc1", "enthalpy_of_homolysis_kcal_per_mol": 84.8}

### CC(=O)Nc1cnc(C(N)=O)nc1

{"bond": "N-H", "radicals_formed": "CC(=O)Nc1cnc(C([NH])=O)nc1 + [H]", "enthalpy_of_homolysis_kcal_per_mol": 115.3}
{"bond": "C-N", "radicals_formed": "CC([NH])=O + NC(=O)c1nc[c]cn1", "enthalpy_of_homolysis_kcal_per_mol": 111.3}
{"bond": "C-H", "radicals_formed": "CC(=O)Nc1[c]nc(C(N)=O)nc1 + [H]", "enthalpy_of_homolysis_kcal_per_mol": 104.9}
{"bond": "C-N", "radicals_formed": "CC(=O)Nc1cnc([C]=O)nc1 + [NH2]", "enthalpy_of_homolysis_kcal_per_mol": 102.9}
{"bond": "N-H", "radicals_formed": "CC(=O)[N]c1cnc(C(N)=O)nc1 + [H]", "enthalpy_of_homolysis_kcal_per_mol": 98.7}
{"bond": "C-H", "radicals_formed": "[CH2]C(=O)Nc1cnc(C(N)=O)nc1 + [H]", "enthalpy_of_homolysis_kcal_per_mol": 98.1}
{"bond": "C-C", "radicals_formed": "CC(=O)Nc1cn[c]nc1 + N[C]=O", "enthalpy_of_homolysis_kcal_per_mol": 97.9}
{"bond": "C-C", "radicals_formed": "[CH3] + NC(=O)c1ncc(N[C]=O)cn1", "enthalpy_of_homolysis_kcal_per_mol": 89.6}
{"bond": "C-N", "radicals_formed": "C[C]=O + [NH]c1cnc(C(N)=O)nc1", "enthalpy_of_homolysis_kcal_per_mol": 84.1}